**Reaction enthalpies from bond strengths, calculated (gas phase, 298.15 K, bond dissociation enthalpies in kJ/mol, ±2 kJ/mol)**

CCCNC(=O)c1cccc(F)c1 + S → Fc1cccc(S)c1 + CCCNC=O; broken C-C in CCCNC(=O)c1cccc(F)c1 422, S-H in S 380; formed C-S in Fc1cccc(S)c1 366, C-H in CCCNC=O 394; ΔH 802 - 760 = 42 kJ/mol

CCCNC(=O)c1cccc(N(C)C)c1 + S → CN(C)c1cccc(S)c1 + CCCNC=O; broken C-C in CCCNC(=O)c1cccc(N(C)C)c1 424, S-H in S 380; formed C-S in CN(C)c1cccc(S)c1 367, C-H in CCCNC=O 394; ΔH 804 - 761 = 43 kJ/mol

CCCNC(=O)c1cccc(N)c1 + S → CCS + CNC(=O)c1cccc(N)c1; broken C-C in CCCNC(=O)c1cccc(N)c1 344, S-H in S 380; formed C-S in CCS 311, C-H in CNC(=O)c1cccc(N)c1 390; ΔH 724 - 701 = 23 kJ/mol